Heats of reaction (calculated, isolated molecules, 298.15 K, ±0.03 eV)

reaction                                                                               type                                             ΔH (eV)
CCOC(C)=O (ethyl acetate) + C (methane) ⇌ CC (ethane) + CCOC=O                         exchange of groups with methane                  0.423
CCOC(C)=O (ethyl acetate) + ClCl (chlorine) ⇌ CC(=O)OCCCl + Cl (hydrogen chloride)     chlorination of a saturated carbon               -1.171
CCOC(C)=O (ethyl acetate) + O (water) ⇌ CC(=O)O (acetic acid) + CCO (ethanol)          hydrolysis of the C(=O)-O bond                   0.198
CCOC(C)=O (ethyl acetate) + ClCl (chlorine) ⇌ CC(=O)OC(C)Cl + Cl (hydrogen chloride)   chlorination of a saturated carbon               -1.336
CCOc1ccccc1 + ClCl (chlorine) ⇌ CC(Cl)Oc1ccccc1 + Cl (hydrogen chloride)               chlorination of a saturated carbon               -1.411
CCOc1ccccc1 + ClCl (chlorine) ⇌ CCOc1ccc(Cl)cc1 + Cl (hydrogen chloride)               chlorination of the aromatic ring                -1.263
CCOc1ccccc1 + ClCl (chlorine) ⇌ CCOc1ccccc1Cl + Cl (hydrogen chloride)                 chlorination of the aromatic ring                -1.210
CCOc1ccccc1 + O[N+](=O)[O-] (nitric acid) ⇌ CCOc1ccccc1[N+](=O)[O-] + O (water)        nitration of the aromatic ring with nitric acid  -1.096
CCOc1ccccc1 + O[N+](=O)[O-] (nitric acid) ⇌ CCOc1cccc([N+](=O)[O-])c1 + O (water)      nitration of the aromatic ring with nitric acid  -1.353
CCOc1ccccc1 + ClCl (chlorine) ⇌ ClCCOc1ccccc1 + Cl (hydrogen chloride)                 chlorination of a saturated carbon               -1.171
CCOc1ccccc1 + C (methane) ⇌ CC (ethane) + COc1ccccc1 (anisole)                         exchange of groups with methane                  0.255
CCP(C)C + ClCl (chlorine) ⇌ CC(Cl)P(C)C + Cl (hydrogen chloride)                       chlorination of a saturated carbon               -1.330
CCP(C)C + ClCl (chlorine) ⇌ CP(C)CCCl + Cl (hydrogen chloride)                         chlorination of a saturated carbon               -1.242
CCP(C)C + C (methane) ⇌ CC (ethane) + CP(C)C                                           exchange of groups with methane                  0.060
CCS(C)(=O)=O + ClCl (chlorine) ⇌ CC(Cl)S(C)(=O)=O + Cl (hydrogen chloride)             chlorination of a saturated carbon               -1.156
CCS(C)(=O)=O + C (methane) ⇌ CC (ethane) + CS(C)(=O)=O (dimethyl sulfone)              exchange of groups with methane                  0.148
CCS(C)(=O)=O + ClCl (chlorine) ⇌ CS(=O)(=O)CCCl + Cl (hydrogen chloride)               chlorination of a saturated carbon               -1.149
CCS(C)=O + ClCl (chlorine) ⇌ CC(Cl)S(C)=O + Cl (hydrogen chloride)                     chlorination of a saturated carbon               -1.254
CCS(C)=O + C (methane) ⇌ CC (ethane) + CS(C)=O (dimethyl sulfoxide)                    exchange of groups with methane                  0.151
CCS(C)=O + ClCl (chlorine) ⇌ CCS(=O)CCl + Cl (hydrogen chloride)                       chlorination of a saturated carbon               -1.090
CCc1ccc(F)cc1 + O[N+](=O)[O-] (nitric acid) ⇌ CCc1ccc(F)cc1[N+](=O)[O-] + O (water)    nitration of the aromatic ring with nitric acid  -1.176
CCc1ccc(F)cc1 + ClCl (chlorine) ⇌ CCc1ccc(F)c(Cl)c1 + Cl (hydrogen chloride)           chlorination of the aromatic ring                -1.168
CCc1ccc(F)cc1 + ClCl (chlorine) ⇌ CCc1ccc(F)cc1Cl + Cl (hydrogen chloride)             chlorination of the aromatic ring                -1.271
CCc1ccc(F)cc1 + ClCl (chlorine) ⇌ CC(Cl)c1ccc(F)cc1 + Cl (hydrogen chloride)           chlorination of a saturated carbon               -1.300
CCc1ccc(F)cc1 + O[N+](=O)[O-] (nitric acid) ⇌ CCc1ccc(F)c([N+](=O)[O-])c1 + O (water)  nitration of the aromatic ring with nitric acid  -1.028
CCc1ccc(F)cc1 + ClCl (chlorine) ⇌ Fc1ccc(CCCl)cc1 + Cl (hydrogen chloride)             chlorination of a saturated carbon               -1.246
CCc1ccc(F)cc1 + C (methane) ⇌ CC (ethane) + Cc1ccc(F)cc1                               exchange of groups with methane                  0.115